## Calculated exchange of bromine for chlorine with Cl by substituent (gas phase, 298.15 K, ±0.8 kcal/mol)

substituent,molecule,product,reaction enthalpy (kcal/mol)
H,CCC(F)Br,CCC(F)Cl + Br,0.6
ethyl,CCCCC(F)Br,CCCCC(F)Cl + Br,0.7
methylsulfonyl,CS(=O)(=O)CCC(F)Br,CS(=O)(=O)CCC(F)Cl + Br,0.7
mercapto,FC(Br)CCS,FC(Cl)CCS + Br,0.7
4-(trifluoromethyl)phenyl,FC(Br)CCc1ccc(C(F)(F)F)cc1,FC(Cl)CCc1ccc(C(F)(F)F)cc1 + Br,0.8